# Calculated conformers of C[C@@H]1[C@@H](Cl)[C@@H](C(C)(C)C)C[C@@H]1NC(N)=O (isolated molecules, atoms numbered as in the SMILES, hydrogens last, machine-learned potential, ±0.004 eV)

conformer: shape, relative energy (eV)
- 1: C3-C5-C6-C7 -162°; C10-C11-N12-C13 171°; C11-N12-C13-N14 170°; N12-C13-N14-H35 32°, 0.000
- 2: C3-C5-C6-C7 -157°; C10-C11-N12-C13 156°; C11-N12-C13-N14 -168°; N12-C13-N14-H35 -31°, 0.021
- 3: C3-C5-C6-C7 -40°; C10-C11-N12-C13 -47°; C11-N12-C13-N14 -175°; N12-C13-N14-H35 -33°, 0.028
- 4: C3-C5-C6-C7 78°; C10-C11-N12-C13 166°; C11-N12-C13-N14 -15°; N12-C13-N14-H35 170°, 0.047